## Bond dissociation enthalpies (calculated, gas phase, 298.15 K, ±0.5 kcal/mol)

### FCOc1cccnn1

bond,radicals formed,bond dissociation enthalpy (kcal/mol)
C-F,[F] + [CH2]Oc1cccnn1,114.9
C-O,[CH2]F + [O]c1cccnn1,83.4
C-O,[O]CF + [c]1cccnn1,99.9
C-H,F[CH]Oc1cccnn1 + [H],100.9
C-H,FCOc1[c]ccnn1 + [H],113.1
C-H,FCOc1c[c]cnn1 + [H],112.0
C-H,FCOc1cc[c]nn1 + [H],109.8

### FCOc1ccnnn1

bond,radicals formed,bond dissociation enthalpy (kcal/mol)
C-F,[F] + [CH2]Oc1ccnnn1,114.7
C-O,[CH2]F + [O]c1ccnnn1,77.8
C-O,[O]CF + [c]1ccnnn1,99.5
C-H,F[CH]Oc1ccnnn1 + [H],101.4
C-H,FCOc1[c]cnnn1 + [H],113.2
C-H,FCOc1c[c]nnn1 + [H],109.3

### FCc1cnncn1

bond,radicals formed,bond dissociation enthalpy (kcal/mol)
C-F,[F] + [CH2]c1cnncn1,99.6
C-C,[CH2]F + [c]1cnncn1,98.0
C-H,F[CH]c1cnncn1 + [H],88.4
C-H,FCc1[c]nncn1 + [H],110.1
C-H,FCc1cnn[c]n1 + [H],110.4

### FCc1nc(F)ns1

bond,radicals formed,bond dissociation enthalpy (kcal/mol)
C-F,[F] + [CH2]c1nc(F)ns1,97.9
C-C,[CH2]F + Fc1n[c]sn1,105.8
C-F,FCc1n[c]ns1 + [F],128.6
C-H,F[CH]c1nc(F)ns1 + [H],88.1

### Fc1cc(C(F)(F)F)sn1

bond,radicals formed,bond dissociation enthalpy (kcal/mol)
C-F,[F] + FC(F)(F)c1c[c]ns1,125.4
C-C,Fc1c[c]sn1 + F[C](F)F,109.9
C-F,F[C](F)c1cc(F)ns1 + [F],116.1
C-H,Fc1[c]c(C(F)(F)F)sn1 + [H],119.1